Computed geometry (isolated molecules, Å, at the energy minimum)

40
C13H18FN7O
N 0.83 -0.64 -2.58
O 0.08 0.77 4.10
F 1.97 -1.05 0.95
H 4.79 -0.39 -1.48
H 1.14 2.33 0.74
C 0.86 0.31 3.03
H -0.83 0.52 3.89
H 1.52 1.10 2.68
H -0.96 1.47 -0.00
H -1.41 2.45 -2.25
C -2.17 -0.82 1.20
H 2.61 1.36 0.66
H -3.12 -3.64 -0.40
N 2.93 -1.03 -2.98
H 0.18 -1.38 0.10
H 1.49 -0.53 3.34
C -2.14 -2.15 0.81
C 0.90 0.56 -0.44
N 1.57 -0.09 -1.58
C -0.47 1.08 -0.89
C -3.23 -0.03 0.75
C -4.10 -1.73 -0.49
H -1.07 0.25 -1.26
C 2.86 -0.38 -1.84
H 0.09 3.07 -1.58
C -3.12 -2.61 -0.06
C -0.00 -0.18 1.89
H -1.36 -2.82 1.18
C -0.40 2.17 -1.95
N 1.65 -1.16 -3.41
H 3.86 -0.27 -0.11
H -3.30 1.00 1.09
C 1.75 1.70 0.09
H 0.13 1.83 -2.84
C 0.70 -0.57 0.60
N -1.25 -0.27 2.12
N 3.95 -0.01 -1.08
N -4.17 -0.46 -0.08
H 2.12 2.31 -0.73
H -4.88 -2.06 -1.17
SMILES: CC[C@@](C)([C@@H](F)/C(CO)=N\c1cccnc1)n1nnnc1N